Computed enthalpies of isomers (isolated molecules, 298.15 K, from a machine-learned potential, ±0.2 kcal/mol)

C17H19N5O

isomer                                  ΔH relative to the lowest isomer listed (kcal/mol)
CC(C)c1ccc(/N=N/c2ccn(CCO)n2)c2cnccc12  0.0
CC(C)c1ccc(/N=N\c2ccn(CCO)n2)c2cnccc12  9.2

C9H12O3

isomer                   ΔH relative to the lowest isomer listed (kcal/mol)
O=C(O)C/C=C\C(=O)CC1CC1  0.0
O=C(O)C/C=C/C(=O)CC1CC1  0.1

C11H14O

isomer                     ΔH relative to the lowest isomer listed (kcal/mol)
C=C(C)/C=C/C=C/C=C/C(C)=O  0.0
C=C(C)/C=C/C=C\C=C\C(C)=O  1.6
C=C(C)/C=C/C=C/C=C\C(C)=O  1.7
C=C(C)/C=C/C=C\C=C/C(C)=O  3.9

C7H11NO3

isomer                         ΔH relative to the lowest isomer listed (kcal/mol)
NC(=O)[C@@H]1C[C@H](O)CCC1=O   0.0
NC(=O)[C@@H]1C[C@@H](O)CCC1=O  0.1

C11H16N2O3S2

isomer                                     ΔH relative to the lowest isomer listed (kcal/mol)
NS(=O)(=O)[C@@H]1CCCC[C@H]1C(=O)Cc1ccns1   0.0
NS(=O)(=O)[C@@H]1CCCC[C@@H]1C(=O)Cc1ccns1  2.3

C8H6N4O2

isomer                                  ΔH relative to the lowest isomer listed (kcal/mol)
[N-]=[N+]=N/C=C\c1ccc([N+](=O)[O-])cc1  0.0
[N-]=[N+]=N/C=C/c1ccc([N+](=O)[O-])cc1  0.1